Electron affinities of radicals, computed (gas phase, 298.15 K, from a machine-learned potential, ±1.9 kJ/mol):

| radical | anion | electron affinity (kJ/mol) |
| --- | --- | --- |
| FC(F)C1=N[N]C=C1 | FC(F)c1cc[n-]n1 | 342 |
| O=CC[CH]C(=O)[N+](=O)[O-] | O=CC[CH-]C(=O)[N+](=O)[O-] | 315 |
| [NH]CCC=CCBr | [NH-]CCC=CCBr | 103 |